# Computed isomers of C6H14N2O3Si (isolated molecules, 298.15 K, ±0.5 kcal/mol)

isomer,enthalpy above the lowest of these (kcal/mol)
C[Si](C)(C)NC(=O)NCC(=O)O,0.0
C[Si](C)(C)[C@@H](NC(N)=O)C(=O)O,15.5
CC(=O)NN(C(=O)O)[Si](C)(C)C,22.6
C[Si](C)(C)CC(=O)NC[N+](=O)[O-],95.4
C[Si](C)(C)CN(C=O)C[N+](=O)[O-],111.6